Enthalpies of isomers, calculated (gas phase, 298.15 K)

**C5H9FN2S (±0.018 eV)**

{"isomer": "FNC(=S)NC1CCC1", "relative_enthalpy_ev": 2.042}
{"isomer": "FCNC(=S)NC1CC1", "relative_enthalpy_ev": 0.233}
{"isomer": "C=CCNC(=S)NCF", "relative_enthalpy_ev": 0.000}

**C5H5F3N2O2 (±0.02 eV)**

{"isomer": "CC#CNC(=O)NOC(F)(F)F", "relative_enthalpy_ev": 3.029}
{"isomer": "N#CCC[C@@H](N=O)OC(F)(F)F", "relative_enthalpy_ev": 2.746}
{"isomer": "FC(F)(F)OCCc1ncno1", "relative_enthalpy_ev": 1.300}
{"isomer": "N#C[C@@](O)(CC(N)=O)C(F)(F)F", "relative_enthalpy_ev": 0.000}

**C13H15NOS (±0.011 eV)**

{"isomer": "Cc1ccccc1C(=O)N[C@@H]1CC[C@H]2S[C@@H]12", "relative_enthalpy_ev": 0.080}
{"isomer": "Cc1ccccc1C(=O)N[C@@H]1CC[C@@H]2S[C@@H]21", "relative_enthalpy_ev": 0.000}

**C6H8FNO2 (±0.02 eV)**

{"isomer": "C=CC/C=N/OC(=O)CF", "relative_enthalpy_ev": 2.741}
{"isomer": "COCc1cc(CF)on1", "relative_enthalpy_ev": 2.571}
{"isomer": "CC(=O)O/C=C/C=N/CF", "relative_enthalpy_ev": 1.068}
{"isomer": "N#C[C@@H](O)CC(=O)CCF", "relative_enthalpy_ev": 0.955}
{"isomer": "NC(=O)/C=C\\[C@@H](C=O)CF", "relative_enthalpy_ev": 0.742}
{"isomer": "C=C[C@@H](F)N/C=C\\C(=O)O", "relative_enthalpy_ev": 0.562}
{"isomer": "CC(=O)O[C@@H](CF)CC#N", "relative_enthalpy_ev": 0.320}
{"isomer": "N#CCC[C@@H](CF)C(=O)O", "relative_enthalpy_ev": 0.000}

**C6H14N2O3S (±0.02 eV)**

{"isomer": "CON1CCN(S(C)(=O)=O)CC1", "relative_enthalpy_ev": 2.744}
{"isomer": "CC(=O)CNS(=O)(=O)CN(C)C", "relative_enthalpy_ev": 1.233}
{"isomer": "CC(=O)CS(=O)(=O)NCN(C)C", "relative_enthalpy_ev": 1.230}
{"isomer": "CS(=O)(=O)N1CCO[C@@H](CN)C1", "relative_enthalpy_ev": 1.198}
{"isomer": "CS(=O)(=O)N1CCN(CO)CC1", "relative_enthalpy_ev": 1.184}
{"isomer": "CCCS(=O)(=O)NCNC(C)=O", "relative_enthalpy_ev": 0.018}
{"isomer": "CC(C)CS(=O)(=O)NCC(N)=O", "relative_enthalpy_ev": 0.011}
{"isomer": "CC(C)CNS(=O)(=O)CC(N)=O", "relative_enthalpy_ev": 0.000}

**C4H9NOS (±0.014 eV)**

{"isomer": "CSC/N=C/CO", "relative_enthalpy_ev": 1.483}
{"isomer": "CSC/C=N/CO", "relative_enthalpy_ev": 1.397}
{"isomer": "OCC/C=N/CS", "relative_enthalpy_ev": 1.374}
{"isomer": "CSCCC(N)=O", "relative_enthalpy_ev": 0.094}
{"isomer": "NC(=O)CCCS", "relative_enthalpy_ev": 0.000}

**C13H27N5O2S (±0.013 eV)**

{"isomer": "C[C@@H]1CC[C@@H]2N[C@@H](S(=O)(=O)N[C@@H]3CNC[C@@H](N)C3)C[C@H]2N1", "relative_enthalpy_ev": 0.351}
{"isomer": "C[C@@H]1CC[C@@H]2N[C@H](S(=O)(=O)N[C@@H]3CNC[C@H](N)C3)C[C@H]2N1", "relative_enthalpy_ev": 0.202}
{"isomer": "C[C@@H]1CC[C@@H]2N[C@@H](S(=O)(=O)N[C@@H]3CNC[C@@H](N)C3)C[C@@H]2N1", "relative_enthalpy_ev": 0.000}

**C5H11FOS (±0.008 eV)**

{"isomer": "CCC[C@@H](F)[S@@](C)=O", "relative_enthalpy_ev": 0.038}
{"isomer": "CCC[C@@H](F)[S@](C)=O", "relative_enthalpy_ev": 0.000}